**Isomers (calculated, gas phase, 298.15 K)**

C11H24N2OSSi (±1.1 kJ/mol):

isomer	enthalpy above the lowest of these (kJ/mol)
C=C[C@H]1C[C@H]([Si](C)(C)CN(C)C)N[C@H](O)S1	17.1
C=C[C@H]1C[C@H]([Si](C)(C)CN(C)C)N[C@@H](O)S1	14.4
C=C[C@H]1C[C@@H]([Si](C)(C)CN(C)C)N[C@@H](O)S1	2.8
C=C[C@H]1C[C@@H]([Si](C)(C)CN(C)C)N[C@H](O)S1	0.0

C12H18N2O3 (±3 kJ/mol):

isomer	enthalpy above the lowest of these (kJ/mol)
C#C[C@]1(NO)C[C@H](/C=N/OC=C)[C@H](CC)CO1	555.5
N#C[C@H]1CCOC[C@H](OC(=O)[C@@H]2CCNC2)C1	35.4
CCOCC(=O)N(CN)Cc1cccc(O)c1	0.0